**Enthalpies of homolysis (calculated, gas phase, 298.15 K, some bonds left out, from a machine-learned potential, ±0.5 kcal/mol)**

**O=CC#COc1ccccc1**

bond: radicals formed | enthalpy of homolysis (kcal/mol)
C-H: O=[C]C#COc1ccccc1 + [H] (hydrogen atom) | 87.7
C-O: [C]#CC=O + [O]c1ccccc1 (phenoxy radical) | 94.9
C-C: [CH]=O (formyl radical) + [C]#COc1ccccc1 | 109.4
C-H: O=CC#COc1c[c]ccc1 + [H] (hydrogen atom) | 113.2
C-H: O=CC#COc1cc[c]cc1 + [H] (hydrogen atom) | 113.8
C-H: O=CC#COc1[c]cccc1 + [H] (hydrogen atom) | 115.3

**Sc1cnc(-c2ccccc2)cn1**

S-H: [S]c1cnc(-c2ccccc2)cn1 + [H] (hydrogen atom) | 84.2
C-S: [SH] (sulfanyl radical) + [c]1cnc(-c2ccccc2)cn1 | 85.1
C-H: Sc1cnc(-c2ccccc2)[c]n1 + [H] (hydrogen atom) | 106.1
C-H: Sc1[c]nc(-c2ccccc2)cn1 + [H] (hydrogen atom) | 106.8
C-H: Sc1cnc(-c2[c]cccc2)cn1 + [H] (hydrogen atom) | 111.5
C-H: Sc1cnc(-c2c[c]ccc2)cn1 + [H] (hydrogen atom) | 112.7
C-H: Sc1cnc(-c2cc[c]cc2)cn1 + [H] (hydrogen atom) | 113.0
C-C: Sc1cn[c]cn1 + [c]1ccccc1 (phenyl radical) | 115.6

**COc1cc(C=O)ccn1**

C-O: [CH3] (methyl radical) + [O]c1cc(C=O)ccn1 | 74.8
C-H: COc1cc([C]=O)ccn1 + [H] (hydrogen atom) | 91.4
C-C: COc1c[c]ccn1 + [CH]=O (formyl radical) | 97.1
C-H: [CH2]Oc1cc(C=O)ccn1 + [H] (hydrogen atom) | 98.7
C-O: C[O] (methoxy radical) + O=Cc1c[c]ncc1 | 105.1
C-H: COc1cc(C=O)c[c]n1 + [H] (hydrogen atom) | 108.6
C-H: COc1[c]c(C=O)ccn1 + [H] (hydrogen atom) | 115.3
C-H: COc1cc(C=O)[c]cn1 + [H] (hydrogen atom) | 115.8

**COC(=O)CC(=O)N(C)Cc1ccccc1**

C-N: C[N]C(=O)CC(=O)OC + [CH2]c1ccccc1 (benzyl radical) | 79.5
C-C: [CH2]C(=O)OC + CN([C]=O)Cc1ccccc1 | 80.9
C-H: COC(=O)CC(=O)N(C)[CH]c1ccccc1 + [H] (hydrogen atom) | 87.1
C-O: [CH3] (methyl radical) + CN(Cc1ccccc1)C(=O)CC([O])=O | 88.5
C-N: COC(=O)CC(=O)[N]Cc1ccccc1 + [CH3] (methyl radical) | 89.7
C-C: CO[C]=O + [CH2]C(=O)N(C)Cc1ccccc1 | 89.8
C-N: COC(=O)C[C]=O + C[N]Cc1ccccc1 | 93.5
C-H: [CH2]N(Cc1ccccc1)C(=O)CC(=O)OC + [H] (hydrogen atom) | 93.9
C-H: COC(=O)[CH]C(=O)N(C)Cc1ccccc1 + [H] (hydrogen atom) | 95.0
C-C: [CH2]N(C)C(=O)CC(=O)OC + [c]1ccccc1 (phenyl radical) | 96.7
C-H: [CH2]OC(=O)CC(=O)N(C)Cc1ccccc1 + [H] (hydrogen atom) | 99.7
C-O: C[O] (methoxy radical) + CN(Cc1ccccc1)C(=O)C[C]=O | 101.9
C-H: COC(=O)CC(=O)N(C)Cc1c[c]ccc1 + [H] (hydrogen atom) | 112.4
C-H: COC(=O)CC(=O)N(C)Cc1[c]cccc1 + [H] (hydrogen atom) | 112.5
C-H: COC(=O)CC(=O)N(C)Cc1cc[c]cc1 + [H] (hydrogen atom) | 112.8